**Bond strengths (calculated, isolated molecules, 298.15 K, from a machine-learned potential, ±0.5 kcal/mol)**

CCc1ccc2cccc(C#N)c2c1

| bond | radicals formed | bond dissociation enthalpy (kcal/mol) |
| --- | --- | --- |
| C-C | [CH3] + [CH2]c1ccc2cccc(C#N)c2c1 | 76.8 |
| C-H | C[CH]c1ccc2cccc(C#N)c2c1 + [H] | 86.3 |
| C-H | [CH2]Cc1ccc2cccc(C#N)c2c1 + [H] | 101.7 |
| C-C | [CH2]C + N#Cc1cccc2cc[c]cc12 | 103.3 |
| C-H | CCc1[c]cc2cccc(C#N)c2c1 + [H] | 112.8 |
| C-H | CCc1c[c]c2cccc(C#N)c2c1 + [H] | 113.3 |
| C-H | CCc1ccc2[c]ccc(C#N)c2c1 + [H] | 113.3 |
| C-H | CCc1ccc2c[c]cc(C#N)c2c1 + [H] | 113.6 |
| C-H | CCc1[c]c2c(C#N)cccc2cc1 + [H] | 114.1 |
| C-H | CCc1ccc2cc[c]c(C#N)c2c1 + [H] | 114.4 |
| C-C | CCc1ccc2ccc[c]c2c1 + [C]#N | 135.1 |

O=C(O)c1cc2ccccc2o1

| bond | radicals formed | bond dissociation enthalpy (kcal/mol) |
| --- | --- | --- |
| C-O | O=[C]c1cc2ccccc2o1 + [OH] | 108.7 |
| O-H | [O]C(=O)c1cc2ccccc2o1 + [H] | 110.6 |
| C-C | O=[C]O + [c]1cc2ccccc2o1 | 111.7 |
| C-H | O=C(O)c1cc2cc[c]cc2o1 + [H] | 113.1 |
| C-H | O=C(O)c1cc2c[c]ccc2o1 + [H] | 113.4 |
| C-H | O=C(O)c1cc2[c]cccc2o1 + [H] | 113.8 |
| C-H | O=C(O)c1cc2ccc[c]c2o1 + [H] | 115.4 |
| C-H | O=C(O)c1[c]c2ccccc2o1 + [H] | 121.0 |

C#CC(C)(O)OC

| bond | radicals formed | bond dissociation enthalpy (kcal/mol) |
| --- | --- | --- |
| C-O | C#C[C](C)O + C[O] | 75.9 |
| C-C | C#C[C](O)OC + [CH3] | 79.3 |
| C-O | C#C[C](C)OC + [OH] | 84.9 |
| C-O | C#CC(C)([O])O + [CH3] | 86.1 |
| C-H | C#CC(C)(O)O[CH2] + [H] | 97.4 |
| C-H | C#CC([CH2])(O)OC + [H] | 103.8 |
| O-H | C#CC(C)([O])OC + [H] | 108.0 |
| C-C | [C]#C + CO[C](C)O | 118.1 |
| C-H | [C]#CC(C)(O)OC + [H] | 133.3 |

CN(C)CNC[N+](=O)[O-]

| bond | radicals formed | bond dissociation enthalpy (kcal/mol) |
| --- | --- | --- |
| C-N | [CH2]NCN(C)C + O=[N+][O-] | 59.0 |
| C-N | C[N]C + [CH2]NC[N+](=O)[O-] | 77.6 |
| C-N | [CH3] + C[N]CNC[N+](=O)[O-] | 80.2 |
| C-N | [CH2]N(C)C + [NH]C[N+](=O)[O-] | 81.0 |
| C-H | CN(C)CN[CH][N+](=O)[O-] + [H] | 83.9 |
| C-N | CN(C)C[NH] + [CH2][N+](=O)[O-] | 88.7 |
| C-H | CN(C)[CH]NC[N+](=O)[O-] + [H] | 92.9 |
| C-H | [CH2]N(C)CNC[N+](=O)[O-] + [H] | 93.0 |
| N-H | CN(C)C[N]C[N+](=O)[O-] + [H] | 102.4 |

CCC(C)(C)c1ccccc1

| bond | radicals formed | bond dissociation enthalpy (kcal/mol) |
| --- | --- | --- |
| C-C | [CH2]C + C[C](C)c1ccccc1 | 74.6 |
| C-C | CC[C](C)c1ccccc1 + [CH3] | 75.8 |
| C-C | [CH3] + [CH2]C(C)(C)c1ccccc1 | 89.8 |
| C-C | CC[C](C)C + [c]1ccccc1 | 98.6 |
| C-H | C[CH]C(C)(C)c1ccccc1 + [H] | 98.7 |
| C-H | [CH2]CC(C)(C)c1ccccc1 + [H] | 100.9 |
| C-H | [CH2]C(C)(CC)c1ccccc1 + [H] | 102.4 |
| C-H | CCC(C)(C)c1[c]cccc1 + [H] | 111.2 |
| C-H | CCC(C)(C)c1c[c]ccc1 + [H] | 112.3 |
| C-H | CCC(C)(C)c1cc[c]cc1 + [H] | 112.9 |

COC(Cl)Cl

| bond | radicals formed | bond dissociation enthalpy (kcal/mol) |
| --- | --- | --- |
| C-Cl | CO[CH]Cl + [Cl] | 79.7 |
| C-O | C[O] + Cl[CH]Cl | 86.8 |
| C-O | [CH3] + [O]C(Cl)Cl | 88.9 |
| C-H | CO[C](Cl)Cl + [H] | 96.2 |
| C-H | [CH2]OC(Cl)Cl + [H] | 99.8 |